Calculated electron affinities of radicals (gas phase, 298.15 K, from a machine-learned potential, ±2 kJ/mol)

| radical | anion | electron affinity (kJ/mol) |
| --- | --- | --- |
| CC(C)(C)c1cc(C=O)ccc1[S] | CC(C)(C)c1cc(C=O)ccc1[S-] | 287 |